Distorted molecules, computed positions (Å) and forces (meV/Å, ±9). Atoms in the order of the SMILES, hydrogens last

C=C[C@@H](N/C=C/C#CC)C1CCC1:

Energy above the relaxed shape: 414 meV

C1: at (-2.774, 1.000, 2.620); force (2111, -916, -470)
C2: at (-1.501, 0.488, 2.683); force (-2240, 588, -217)
C3: at (-0.717, 0.090, 1.477); force (1441, -222, 833)
N4: at (-1.339, 0.448, 0.238); force (-304, 2048, 568)
C5: at (-0.935, -0.207, -0.898); force (-407, 1169, -1097)
C6: at (-0.960, 0.387, -2.121); force (679, -2636, -765)
C7: at (-0.683, -0.389, -3.334); force (-339, 1205, 1878)
C8: at (-0.422, -1.006, -4.330); force (377, -734, -1126)
C9: at (-0.099, -1.782, -5.550); force (-1011, 809, 773)
C10: at (0.738, 0.638, 1.656); force (-1551, 1092, -1407)
C11: at (1.809, 0.169, 0.644); force (243, -643, 1392)
C12: at (2.813, 0.246, 1.851); force (51, -577, -433)
C13: at (1.600, 0.163, 2.794); force (833, 1828, 1106)
H14: at (-3.250, 1.247, 3.526); force (-581, 339, 826)
H15: at (-3.329, 1.135, 1.693); force (333, -99, 190)
H16: at (-1.030, 0.349, 3.664); force (-146, 84, -477)
H17: at (-0.605, -0.998, 1.442); force (-83, -129, 208)
H18: at (-1.467, 1.498, 0.167); force (209, -1882, -216)
H19: at (-0.693, -1.248, -0.771); force (77, -121, -44)
H20: at (-1.205, 1.400, -2.254); force (-271, 1122, 34)
H21: at (0.923, -2.085, -5.541); force (669, -207, -123)
H22: at (-0.315, -1.166, -6.417); force (156, -47, -162)
H23: at (-0.744, -2.650, -5.587); force (-27, -288, -112)
H24: at (0.671, 1.759, 1.639); force (131, -814, 55)
H25: at (1.651, -0.877, 0.357); force (-28, 154, 62)
H26: at (1.987, 0.743, -0.231); force (180, 564, -682)
H27: at (3.562, -0.545, 1.940); force (-92, 110, -79)
H28: at (3.313, 1.202, 1.904); force (17, 261, 3)
H29: at (1.641, 0.767, 3.738); force (-123, -454, -861)
H30: at (1.379, -0.827, 3.054); force (-304, -1604, 346)

C=C(CO/C=C/C#N)c1ccc(F)cc1:

Energy above the relaxed shape: 5422 meV

C1: at (0.772, 2.350, 0.121); force (-2496, 55, -2570)
C2: at (0.520, 1.168, -0.486); force (-5640, 7456, -3252)
C3: at (-0.651, 1.239, -1.642); force (1350, -1987, 470)
O4: at (-1.559, -0.035, -1.578); force (2264, 2174, -1650)
C5: at (-2.444, 0.015, -0.665); force (-154, 5695, 6810)
C6: at (-2.525, 1.103, 0.559); force (-2765, -8090, -4864)
C7: at (-3.645, 0.696, 1.420); force (1319, 2574, -260)
N8: at (-4.506, 0.796, 2.203); force (144, -788, -258)
C9: at (0.952, -0.015, -0.162); force (4617, -8382, 4618)
C10: at (1.381, -0.315, 1.285); force (2124, -8557, -11715)
C11: at (2.028, -1.547, 1.501); force (-1344, -368, 1738)
C12: at (2.088, -2.602, 0.475); force (726, 4139, 5764)
F13: at (2.696, -3.672, 0.899); force (285, -1697, -550)
C14: at (1.657, -2.294, -0.722); force (2030, -5668, -3418)
C15: at (1.214, -1.084, -1.056); force (-2498, 3444, -969)
H16: at (0.230, 3.286, -0.167); force (670, -1013, 378)
H17: at (1.411, 2.329, 0.900); force (2204, 488, 2300)
H18: at (-1.293, 2.148, -1.576); force (528, -869, -90)
H19: at (-0.116, 1.089, -2.610); force (-912, 361, 573)
H20: at (-3.141, -0.760, -0.554); force (-742, -1197, -323)
H21: at (-1.903, 1.910, 0.596); force (1168, 1941, 623)
H22: at (1.235, 0.266, 1.953); force (-1852, 7352, 8284)
H23: at (2.236, -1.796, 2.631); force (-26, 256, -2509)
H24: at (1.927, -3.200, -1.453); force (-1146, 2380, 904)
H25: at (0.889, -0.982, -2.085); force (145, 301, -36)

C/C=C/C=C/C=C/S(C)(=O)=O:

Energy above the relaxed shape: 2728 meV

C1: at (-0.516, -1.187, 4.962); force (4604, -2894, 2746)
C2: at (0.038, -1.267, 3.666); force (773, 1726, -5900)
C3: at (-0.504, -0.565, 2.553); force (306, -1411, 1951)
C4: at (0.056, -0.709, 1.172); force (-4326, 3675, 2082)
C5: at (-0.512, 0.047, 0.168); force (1204, -1356, -3)
C6: at (0.130, -0.092, -1.150); force (-5668, 4481, -1142)
C7: at (-0.482, 0.621, -2.212); force (10776, -8263, 601)
S8: at (0.258, 0.403, -3.823); force (5926, -2265, 5140)
C9: at (0.955, 1.934, -4.134); force (-1080, -456, -4259)
O10: at (1.384, -0.581, -3.698); force (-2482, 2155, -147)
O11: at (-0.730, 0.192, -4.733); force (-4378, -970, -4069)
H12: at (0.242, -0.815, 5.692); force (-472, 21, -423)
H13: at (-0.701, -2.184, 5.342); force (-290, -379, 122)
H14: at (-1.329, -0.659, 5.046); force (-4422, 2959, 230)
H15: at (1.014, -1.778, 3.421); force (-1241, 237, 710)
H16: at (-1.442, 0.068, 2.771); force (1505, -1023, -747)
H17: at (0.932, -1.221, 1.116); force (2223, -1534, -688)
H18: at (-1.441, 0.680, 0.327); force (1421, -952, -275)
H19: at (0.927, -0.698, -1.312); force (2224, -1601, -426)
H20: at (-1.205, 1.171, -2.186); force (-8194, 6066, 666)
H21: at (1.667, 2.178, -3.468); force (2286, 908, 2315)
H22: at (1.407, 1.813, -5.179); force (-526, 257, 1403)
H23: at (0.129, 2.614, -4.212); force (-167, 621, 112)

O=C(O)Cc1cc([N+](=O)[O-])no1:

Energy above the relaxed shape: 7105 meV

O1: at (1.112, 2.250, 0.526); force (2984, 2068, -8185)
C2: at (0.629, 1.765, 1.402); force (-2444, -1742, 9515)
O3: at (0.691, 2.430, 2.609); force (-2567, -3926, 1656)
C4: at (-0.248, 0.258, 1.713); force (1703, 4911, -3842)
C5: at (-0.150, -0.064, 0.289); force (2912, -5103, 780)
C6: at (-0.791, -0.475, -0.825); force (-9155, 10140, 8398)
C7: at (-0.231, -1.331, -1.447); force (10682, -9254, -11576)
N8: at (-0.498, -1.710, -2.893); force (-320, -963, 801)
O9: at (0.437, -2.425, -3.401); force (-3542, 2175, 286)
O10: at (-1.668, -1.370, -3.305); force (3460, -1233, 119)
N11: at (1.250, -1.512, -1.175); force (-5787, -1040, 583)
O12: at (1.220, -1.219, 0.077); force (22, 3753, 1432)
H13: at (1.090, 3.250, 2.722); force (1382, 2234, -898)
H14: at (-1.192, 0.785, 1.857); force (-201, -1029, 1280)
H15: at (0.412, -0.322, 2.336); force (-631, -139, 564)
H16: at (-1.855, -0.061, -0.827); force (1501, -855, -914)

N#Cc1cccc(/C=C/CC(=O)O)c1:

Energy above the relaxed shape: 5958 meV

N1: at (-4.997, -1.090, -2.522); force (9853, -1554, 3544)
C2: at (-3.752, -1.265, -2.073); force (-17201, 2115, -6410)
C3: at (-2.552, -1.301, -1.644); force (6864, -3651, 2443)
C4: at (-1.805, -2.667, -1.766); force (-10416, 3967, -3813)
C5: at (-0.700, -2.657, -1.285); force (14525, -4207, 3938)
C6: at (0.060, -1.597, -0.703); force (-3127, 978, 289)
C7: at (-0.615, -0.413, -0.444); force (-764, -422, -1045)
C8: at (0.069, 0.699, 0.205); force (-8703, 2294, -282)
C9: at (1.281, 0.920, 0.451); force (941, 5684, 3934)
C10: at (1.720, 2.222, 1.257); force (-8, -2534, -225)
C11: at (2.776, 1.823, 2.382); force (-4476, -2494, -5260)
O12: at (3.253, 0.741, 2.451); force (1413, -1244, 383)
O13: at (2.906, 2.788, 3.144); force (-2346, 5006, 640)
C14: at (-2.028, -0.288, -0.902); force (3445, -638, 145)
H15: at (-2.223, -3.421, -2.372); force (-640, -695, -197)
H16: at (0.090, -3.710, -1.366); force (-2680, 2868, 83)
H17: at (1.025, -1.726, -0.321); force (1189, -384, 205)
H18: at (-0.807, 1.578, 0.466); force (2614, -2282, -292)
H19: at (1.947, 0.303, 0.111); force (4237, -3300, -1463)
H20: at (2.338, 2.724, 0.518); force (-274, 1005, 137)
H21: at (0.813, 2.787, 1.685); force (1665, -708, -900)
H22: at (3.615, 2.626, 3.647); force (4220, -701, 3690)
H23: at (-2.575, 0.614, -0.851); force (-331, 896, 454)

O=C(O)CN1C=CC=CC1:

Energy above the relaxed shape: 6206 meV

O1: at (-1.303, -1.297, -3.266); force (-1693, -301, -2029)
C2: at (-0.540, -0.980, -2.433); force (-3384, 1872, 1680)
O3: at (0.504, -1.626, -2.156); force (4601, 745, 2202)
C4: at (-0.902, 0.183, -1.432); force (-2616, 3646, -4636)
N5: at (-0.141, 0.405, -0.325); force (-4096, -12603, -719)
C6: at (0.287, 1.401, 0.241); force (-3906, 10010, -15595)
C7: at (0.785, 1.421, 1.271); force (11752, 6629, 18956)
C8: at (1.121, 0.346, 2.121); force (1071, -2864, 2652)
C9: at (0.496, -0.825, 1.897); force (-2112, 1950, -2935)
C10: at (-0.666, -0.682, 0.649); force (3003, -1380, 3148)
H11: at (0.921, -0.920, -1.544); force (292, -2093, -479)
H12: at (-2.032, 0.141, -1.175); force (1642, -178, -753)
H13: at (-0.758, 1.160, -2.106); force (-593, -1794, 1042)
H14: at (0.378, 2.329, -0.550); force (-407, -1848, 2070)
H15: at (1.497, 2.587, 1.683); force (-2527, -3487, -1430)
H16: at (1.908, 0.293, 3.002); force (-1586, 918, -2107)
H17: at (0.639, -1.721, 2.431); force (48, -909, 341)
H18: at (-0.671, -1.714, 0.214); force (-274, 1279, -196)
H19: at (-1.636, -0.485, 1.199); force (784, 407, -1214)